Calculated electron affinities of radicals (gas phase, 298.15 K, ±0.5 kcal/mol):

radical,anion,electron affinity (kcal/mol)
C=C[C](OC=CP(C)C)S(C)=O,C=C[C-](OC=CP(C)C)S(C)=O,43.9
CSN1CC(N(C)C)[CH]C1=O,CSN1CC(N(C)C)[CH-]C1=O,46.7
[CH2]S(=O)C(C=C)OC=CP(C)C,C=CC(OC=CP(C)C)S([CH2-])=O,48.6
[CH2]C(=O)NCNS(=O)(=O)c1cccc(S)c1,[CH2-]C(=O)NCNS(=O)(=O)c1cccc(S)c1,53.5
O=C([CH]Br)C=CCO,O=C(C=CCO)[CH-]Br,54.2
C=COC(=O)[CH]OC(F)(F)F,C=COC(=O)[CH-]OC(F)(F)F,56.5
[O]CC=CC(=O)CBr,O=C(C=CC[O-])CBr,58.3
C#CC1=NC(Cc2ccccc2)=C[N]1,C#Cc1nc(Cc2ccccc2)c[n-]1,65.7
CC(=O)NCNS(=O)(=O)c1cccc([S])c1,CC(=O)NCNS(=O)(=O)c1cccc([S-])c1,74.9
[C]#Cc1nc(Cc2ccccc2)c[nH]1,[C-]#Cc1nc(Cc2ccccc2)c[nH]1,75.4
CC(=O)[N]CNS(=O)(=O)c1cccc(S)c1,CC(=O)[N-]CNS(=O)(=O)c1cccc(S)c1,82.7
CC(=O)NC[N]S(=O)(=O)c1cccc(S)c1,CC(=O)NC[N-]S(=O)(=O)c1cccc(S)c1,85.8
C=C(C)COP([O])(=O)O,C=C(C)COP(=O)([O-])O,100.6